Computed geometry (gas phase, Å, at the energy minimum)

**ClC1=NNCC1, C3H5ClN2**

Rotational constants (GHz): 7.924, 2.000, 1.649

11
C3H5ClN2
C 0.1549 0.2346 0.9980
H -1.7995 0.5071 0.0096
C -0.7355 0.5951 -0.1881
H -0.3380 -0.5208 1.6172
H 1.8433 -1.0064 0.8573
N 0.8994 -0.9400 -0.8681
Cl -1.0387 -0.8006 -2.6219
H 0.4340 1.0838 1.6146
C -0.2293 -0.4293 -1.1628
N 1.3390 -0.3205 0.3152
H -0.5296 1.5969 -0.5711

**C[S@](=O)CC=O, C3H6O2S**

Rotational constants (GHz): 4.888, 2.123, 1.879

12
C3H6O2S
O 1.8079 -0.0705 1.1299
H 0.3090 1.5060 -0.6633
C 0.1075 -1.0932 -1.1466
C -0.0936 1.5836 0.3437
H 0.3503 2.4280 0.8643
H 1.1018 -1.5473 -1.2575
H -1.5390 -0.8799 0.2182
H -1.1773 1.6837 0.3212
O -0.4583 -0.5826 -2.0844
S 0.3513 0.1310 1.2990
H -0.2855 -2.0545 0.7369
C -0.4740 -1.1042 0.2385

**N[C@H]1CCC[C@H](Cl)[C@H]1C(=O)Nc1ccn[nH]1, C10H15ClN4O**

Rotational constants (GHz): 1.039, 0.257, 0.238

31
C10H15ClN4O
C 1.9056 -0.7972 0.4996
C 2.9325 -0.0205 -0.3210
C -3.2867 -1.8749 -0.2288
N 0.2408 -0.6025 2.3031
H 3.0255 1.7203 -1.6066
C -4.2112 -1.9390 -1.2889
C 1.1725 0.1444 1.4438
H -2.5517 0.4852 -2.2074
C 1.4569 2.0372 -0.1810
H 1.5900 0.7316 -1.8316
H -1.0993 -0.7060 1.0014
H -0.0200 1.9383 1.3673
H 1.1875 -1.2951 -0.1581
N -1.4028 -0.2671 0.1307
O -0.9144 1.4002 -1.3250
H 0.9317 2.7792 -0.7702
C -2.4858 -0.8008 -0.5578
H 3.4322 -0.6866 -1.0238
N -4.0041 -0.9917 -2.1955
C 2.2785 1.1274 -1.0809
H -3.2126 -2.5024 0.6406
H 2.4031 -1.5760 1.0820
N -2.9412 -0.3074 -1.7266
C -0.6784 0.7960 -0.2850
C 0.4470 1.2483 0.6571
H 1.9277 0.6567 2.0466
H 0.7202 -1.3968 2.7081
H -0.0613 -0.0220 3.0768
H 3.7005 0.3758 0.3463
Cl 2.5360 2.9822 0.9117
H -5.0188 -2.6368 -1.4267

**N[C@H]1CCC[C@@H](Cl)[C@H]1C(=O)Nc1ccn[nH]1, C10H15ClN4O**

Rotational constants (GHz): 1.063, 0.267, 0.254

31
C10H15ClN4O
H -1.9953 -2.8119 -0.4351
H 0.0536 -3.5887 0.7796
N 1.2124 4.8566 0.9125
C 0.4123 -0.5472 -0.8046
N 1.0976 3.6676 0.2875
H -0.5281 -0.0726 -2.6625
C 0.6765 2.6902 1.1143
H -1.5778 -1.0698 1.0359
C -0.9577 -2.1445 -2.1973
H -0.0865 -2.4452 -2.7876
C 0.3421 -1.4908 0.4079
H 0.0459 0.7165 1.3506
H -1.1946 -4.0931 -1.3164
Cl -2.2760 -0.0083 -1.1322
C -1.0859 -3.0602 -0.9869
C 0.8510 4.6056 2.1654
H -1.8307 -2.2164 -2.8442
H 1.0261 -3.2375 -0.6398
O 1.0658 1.6397 -1.4766
C 0.6833 0.9314 -0.5530
N 0.4883 1.3747 0.7078
H 1.2991 3.5460 -0.6904
H 1.3152 -1.4363 0.9022
H 0.1749 2.7655 3.2590
C -0.7412 -0.6951 -1.7981
H 0.8544 5.4033 2.8878
H 1.2888 -0.8693 -1.3770
C 0.5010 3.2559 2.3601
N -0.6379 -1.0557 1.4115
C 0.1357 -2.9270 -0.0848
H -0.6125 -1.6835 2.2044